# Conformers of C#CCC[C@@H](S)CC=O, calculated (gas phase, atoms numbered as in the SMILES, hydrogens last, ±0.004 eV)

conformer  shape                                                                                       energy above the lowest (eV)
1          C2-C3-C4-C5 -53°; C3-C4-C5-S6 -180°; C4-C5-S6-H16 -169°; C4-C5-C7-C8 173°; C5-C7-C8-O9 -6°  0.000
2          C2-C3-C4-C5 61°; C3-C4-C5-S6 62°; C4-C5-S6-H16 72°; C4-C5-C7-C8 178°; C5-C7-C8-O9 143°      0.011
3          C2-C3-C4-C5 176°; C3-C4-C5-S6 62°; C4-C5-S6-H16 63°; C4-C5-C7-C8 -64°; C5-C7-C8-O9 0°       0.025
4          C2-C3-C4-C5 83°; C3-C4-C5-S6 173°; C4-C5-S6-H16 -169°; C4-C5-C7-C8 172°; C5-C7-C8-O9 -7°    0.042
5          C2-C3-C4-C5 79°; C3-C4-C5-S6 176°; C4-C5-S6-H16 64°; C4-C5-C7-C8 84°; C5-C7-C8-O9 16°       0.045